## Electron affinities of radicals, calculated (isolated molecules, 298.15 K, ±2 kJ/mol)

radical	anion	electron affinity (kJ/mol)
C#CC1CCC(C[NH])C1	C#CC1CCC(C[NH-])C1	96.6
C#CC1CCC([NH])C1	C#CC1CCC([NH-])C1	105.2
C#CC1CC[C](C#N)C1	C#CC1CC[C-](C#N)C1	128.6
C#CC1CC[C](C=O)C1	C#CC1CC[C-](C=O)C1	165.0
[C]#CC1CCC(C)C1	[C-]#CC1CCC(C)C1	280.8
[C]#CCC1CCCC1	[C-]#CCC1CCCC1	282.4
[C]#CC1CCC(N)C1	[C-]#CC1CCC(N)C1	287.8
[C]#CC1CCC(C#C)C1	[C-]#CC1CCC(C#C)C1	298.2
[C]#CC1CCC(CN)C1	[C-]#CC1CCC(CN)C1	301.9
[C]#CC1CCC(Cl)C1	[C-]#CC1CCC(Cl)C1	303.0
[C]#CC1CCC(C=O)C1	[C-]#CC1CCC(C=O)C1	311.0
[C]#CC1CCC(C#N)C1	[C-]#CC1CCC(C#N)C1	323.8